## Conformers (calculated, gas phase, atoms numbered as in the SMILES, hydrogens last, ±0.4 kJ/mol)

### O=C(NCF)[C@H](CCl)C1CC1

conformer,shape,relative energy (kJ/mol)
1,O1-C2-N3-C4 -7°; C2-N3-C4-F5 -91°; O1-C2-C6-C7 -44°; C2-C6-C7-Cl8 -68°; C2-C6-C9-C10 -81°,0.00
2,O1-C2-N3-C4 4°; C2-N3-C4-F5 95°; O1-C2-C6-C7 57°; C2-C6-C7-Cl8 66°; C2-C6-C9-C10 -158°,1.53
3,O1-C2-N3-C4 9°; C2-N3-C4-F5 88°; O1-C2-C6-C7 45°; C2-C6-C7-Cl8 67°; C2-C6-C9-C10 -24°,2.05
4,O1-C2-N3-C4 -8°; C2-N3-C4-F5 -89°; O1-C2-C6-C7 60°; C2-C6-C7-Cl8 67°; C2-C6-C9-C10 -157°,2.99
5,O1-C2-N3-C4 -174°; C2-N3-C4-F5 78°; O1-C2-C6-C7 46°; C2-C6-C7-Cl8 67°; C2-C6-C9-C10 -91°,13.47

### O=C(NCO)[C@H](CC1CC1)C1CC1

conformer,shape,relative energy (kJ/mol)
1,O1-C2-N3-C4 -6°; C2-N3-C4-O5 -63°; N3-C4-O5-H17 67°; O1-C2-C6-C7 -43°; C2-C6-C7-C8 -66°; hydrogen bond O5-H···O1 2.27 Å,0.00
2,O1-C2-N3-C4 6°; C2-N3-C4-O5 64°; N3-C4-O5-H17 -67°; O1-C2-C6-C7 54°; C2-C6-C7-C8 63°; hydrogen bond O5-H···O1 2.30 Å,0.46
3,O1-C2-N3-C4 -6°; C2-N3-C4-O5 -63°; N3-C4-O5-H17 67°; O1-C2-C6-C7 58°; C2-C6-C7-C8 177°; hydrogen bond O5-H···O1 2.28 Å,3.59
4,O1-C2-N3-C4 -6°; C2-N3-C4-O5 -63°; N3-C4-O5-H17 67°; O1-C2-C6-C7 -97°; C2-C6-C7-C8 63°; hydrogen bond O5-H···O1 2.28 Å,8.69
5,O1-C2-N3-C4 -7°; C2-N3-C4-O5 -64°; N3-C4-O5-H17 67°; O1-C2-C6-C7 -128°; C2-C6-C7-C8 168°,9.79

### O=C(NCS)C(CO)CO

conformer,shape,relative energy (kJ/mol)
1,O1-C2-N3-C4 -8°; C2-N3-C4-S5 -74°; N3-C4-S5-H14 71°; O1-C2-C6-C7 117°; C2-C6-C7-O8 73°; hydrogen bond N3-H···O8 2.06 Å; hydrogen bond O10-H···O1 2.09 Å,0.00
2,O1-C2-N3-C4 7°; C2-N3-C4-S5 74°; N3-C4-S5-H14 -71°; O1-C2-C6-C7 -2°; C2-C6-C7-O8 60°; hydrogen bond N3-H···O10 2.02 Å; hydrogen bond O8-H···O1 2.03 Å,2.40
3,O1-C2-N3-C4 -16°; C2-N3-C4-S5 -95°; N3-C4-S5-H14 61°; O1-C2-C6-C7 109°; C2-C6-C7-O8 -51°; hydrogen bond O8-H···O10 2.02 Å; hydrogen bond O10-H···O1 2.01 Å,2.59
4,O1-C2-N3-C4 -7°; C2-N3-C4-S5 -76°; N3-C4-S5-H14 70°; O1-C2-C6-C7 -155°; C2-C6-C7-O8 -73°; hydrogen bond N3-H···O8 2.07 Å,15.83

### O=C(NCS)[C@H](S)CCc1ccccc1

conformer,shape,relative energy (kJ/mol)
1,O1-C2-N3-C4 -7°; C2-N3-C4-S5 -74°; N3-C4-S5-H19 71°; O1-C2-C6-S7 -156°; C2-C6-S7-H21 60°,0.00
2,O1-C2-N3-C4 -8°; C2-N3-C4-S5 -115°; N3-C4-S5-H19 64°; O1-C2-C6-S7 171°; C2-C6-S7-H21 -67°,1.70
3,O1-C2-N3-C4 -10°; C2-N3-C4-S5 -72°; N3-C4-S5-H19 74°; O1-C2-C6-S7 -148°; C2-C6-S7-H21 57°,3.51
4,O1-C2-N3-C4 -2°; C2-N3-C4-S5 -154°; N3-C4-S5-H19 -81°; O1-C2-C6-S7 -152°; C2-C6-S7-H21 63°,10.41
5,O1-C2-N3-C4 12°; C2-N3-C4-S5 -162°; N3-C4-S5-H19 69°; O1-C2-C6-S7 15°; C2-C6-S7-H21 -11°,13.23

### O=C(NC[N+](=O)[O-])[C@H](Br)CF

conformer,shape,relative energy (kJ/mol)
1,O1-C2-N3-C4 7°; C2-N3-C4-N5 82°; N3-C4-N5-O6 180°; O1-C2-C8-Br9 -171°; C2-C8-C10-F11 62°,0.00
2,O1-C2-N3-C4 -12°; C2-N3-C4-N5 -74°; N3-C4-N5-O6 178°; O1-C2-C8-Br9 -115°; C2-C8-C10-F11 66°,0.73
3,O1-C2-N3-C4 -12°; C2-N3-C4-N5 -77°; N3-C4-N5-O6 180°; O1-C2-C8-Br9 -170°; C2-C8-C10-F11 -171°,0.75
4,O1-C2-N3-C4 -6°; C2-N3-C4-N5 -81°; N3-C4-N5-O6 -3°; O1-C2-C8-Br9 -167°; C2-C8-C10-F11 64°,2.97

### O=C(NCc1ccccc1)[C@H](O)CC(F)(F)F

conformer,shape,relative energy (kJ/mol)
1,O1-C2-N3-C4 -4°; C2-N3-C4-C5 -90°; N3-C4-C5-C6 -102°; O1-C2-C11-O12 176°; C2-C11-O12-H27 -179°,0.00
2,O1-C2-N3-C4 4°; C2-N3-C4-C5 93°; N3-C4-C5-C6 107°; O1-C2-C11-O12 176°; C2-C11-O12-H27 179°,0.29
3,O1-C2-N3-C4 1°; C2-N3-C4-C5 127°; N3-C4-C5-C6 -49°; O1-C2-C11-O12 176°; C2-C11-O12-H27 180°,2.06
4,O1-C2-N3-C4 -5°; C2-N3-C4-C5 -96°; N3-C4-C5-C6 -112°; O1-C2-C11-O12 -2°; C2-C11-O12-H27 4°; hydrogen bond O12-H···O1 1.91 Å,6.91
5,O1-C2-N3-C4 3°; C2-N3-C4-C5 -101°; N3-C4-C5-C6 -111°; O1-C2-C11-O12 29°; C2-C11-O12-H27 -22°; hydrogen bond O12-H···O1 2.03 Å,7.00